Bond lengths and angles, calculated (isolated molecules, atoms numbered as in the SMILES, hydrogens last):

O=C(NC[C@H]1CCOC[C@H]2CC[C@@H]2O1)O[C@@H]1CC[C@H]2CCCC[C@H]21:

bond	length (Å)
O1=C2	1.211
C2-N3	1.358
N3-C4	1.447
C4-C5	1.515
C5-C6	1.520
C6-C7	1.524
C7-O8	1.421
O8-C9	1.417
C9-C10	1.510
C10-C11	1.547
C11-C12	1.547
C12-C13	1.532
C13-O14	1.409
C2-O15	1.350
O15-C16	1.438
C16-C17	1.538
C17-C18	1.542
C18-C19	1.531
C19-C20	1.528
C20-C21	1.525
C21-C22	1.525
C22-C23	1.526
C23-C24	1.524
O14-C5	1.425
C24-C16	1.526
C13-C10	1.542
C24-C19	1.533

angle	value (degrees)
O1-C2-N3	124.6
O1-C2-O15	124.2
N3-C2-O15	111.2
C2-N3-C4	124.2
N3-C4-C5	109.3
C4-C5-C6	110.3
C4-C5-O14	105.2
C6-C5-O14	114.6
C5-C6-C7	116.0
C6-C7-O8	112.7
C7-O8-C9	114.1
O8-C9-C10	113.3
C9-C10-C11	119.7
C9-C10-C13	119.0

O=C(NC[C@H]1CCOC[C@@H]2CC[C@H]2O1)O[C@H]1CC[C@@H]2CCCC[C@@H]21:

bond	length (Å)
O1=C2	1.212
C2-N3	1.359
N3-C4	1.443
C4-C5	1.520
C5-C6	1.525
C6-C7	1.534
C7-O8	1.416
O8-C9	1.413
C9-C10	1.505
C10-C11	1.546
C11-C12	1.547
C12-C13	1.530
C13-O14	1.399
C2-O15	1.350
O15-C16	1.445
C16-C17	1.532
C17-C18	1.545
C18-C19	1.537
C19-C20	1.526
C20-C21	1.526
C21-C22	1.524
C22-C23	1.524
C23-C24	1.528
O14-C5	1.421
C24-C16	1.523
C13-C10	1.542
C24-C19	1.536

angle	value (degrees)
O1-C2-N3	125.2
O1-C2-O15	124.6
N3-C2-O15	110.1
C2-N3-C4	119.9
N3-C4-C5	112.4
C4-C5-C6	110.4
C4-C5-O14	104.9
C6-C5-O14	114.7
C5-C6-C7	118.1
C6-C7-O8	115.1
C7-O8-C9	115.8
O8-C9-C10	113.5
C9-C10-C11	118.9
C9-C10-C13	119.9

O=C(NC[C@H]1Cc2cnccc2CS1)c1ccoc1F:

bond	length (Å)
O1=C2	1.222
C2-N3	1.357
N3-C4	1.446
C4-C5	1.527
C5-C6	1.532
C6-C7	1.498
C7:C8	1.390
C8:N9	1.336
N9:C10	1.334
C10:C11	1.391
C11:C12	1.388
C12-C13	1.493
C13-S14	1.824
C2-C15	1.475
C15:C16	1.440
C16:C17	1.348
C17:O18	1.381
O18:C19	1.329
C19-F20	1.314
S14-C5	1.832
C19:C15	1.354
C12:C7	1.396

angle	value (degrees)
O1-C2-N3	122.6
O1-C2-C15	120.9
N3-C2-C15	116.4
C2-N3-C4	120.3
N3-C4-C5	112.4
C4-C5-C6	111.2
C4-C5-S14	109.8
C6-C5-S14	112.1
C5-C6-C7	111.1
C6-C7-C8	123.5
C6-C7-C12	118.3
C8-C7-C12	118.1
C7-C8-N9	124.1
C8-N9-C10	116.9